## Calculated enthalpies of isomers of C11H9NO2S (gas phase, 298.15 K, ±3 kJ/mol)

| isomer | ΔH relative to the lowest isomer listed (kJ/mol) |
| --- | --- |
| CSc1ccc2ccc(C(=O)O)cc2n1 | 0 |
| N#Cc1ccc(CC(=O)C(=O)CS)cc1 | 149 |
| Cc1ccc(-c2ccc([N+](=O)[O-])cc2)s1 | 339 |